Relaxed molecules: calculated positions (Å); atoms in no particular order

atom  x (Å)   y (Å)   z (Å)
H1    -0.143  -1.293  2.200
C2    -2.528  0.745   3.800
C3    -1.197  0.277   1.221
H4    -1.928  1.070   1.302
O5    -0.714  0.215   -0.026
H6    2.589   -0.354  -3.795
C7    1.848   1.428   -1.251
C8    0.263   -0.802  -0.275
H9    1.135   0.533   -4.228
C10   1.983   0.516   -3.543
H11   2.456   2.263   -1.569
C12   0.709   -0.700  -1.702
H13   -0.186  -1.779  -0.087
C14   1.521   0.456   -2.115
H15   1.512   1.427   -0.225
C16   0.380   -1.686  -2.549
O17   -1.143  -1.047  4.516
H18   -3.381  0.580   3.143
H19   2.577   1.410   -3.711
H20   -2.122  1.731   3.578
C21   -0.870  -0.497  2.269
C22   -1.480  -0.326  3.594
H23   0.688   -1.682  -3.583
H24   1.101   -0.666  0.413
H25   -2.855  0.712   4.833
H26   -0.211  -2.527  -2.213

Bonds of each atom but hydrogen, with their lengths:
C2: H18 1.089, H20 1.089, C22 1.513, H25 1.084
C3: H4 1.082, O5 1.339, C21 1.343
O5: C3 1.339, C8 1.432
C7: H11 1.081, C14 1.341, H15 1.080
C8: O5 1.432, C12 1.499, H13 1.092, H24 1.093
C10: H6 1.090, H9 1.090, C14 1.502, H19 1.086
C12: C8 1.499, C14 1.472, C16 1.341
C14: C7 1.341, C10 1.502, C12 1.472
C16: C12 1.341, H23 1.079, H26 1.081
O17: C22 1.218
C21: H1 1.080, C3 1.343, C22 1.469
C22: C2 1.513, O17 1.218, C21 1.469

Double bonds: C3=C21, C7=C14, C12=C16, O17=C22

SMILES: C=C(C)C(=C)CO/C=C/C(C)=O

Atoms in the order of the SMILES: C7, C14, C10, C12, C16, C8, O5, C3, C21, C22, C2, O17

---

atom  x (Å)   y (Å)   z (Å)
C1    1.162   0.308   -0.094
H2    0.540   3.371   1.242
C3    0.816   0.178   2.301
H4    -0.770  2.043   3.960
H5    1.186   -1.733  -2.903
C6    1.095   -0.436  1.087
O7    -1.375  -2.420  -3.631
H8    1.049   2.290   -0.908
H9    1.292   -1.500  1.060
C10   1.453   -0.307  -1.401
C11   0.688   2.299   1.205
S12   -1.713  -2.119  -2.269
H13   0.780   -0.419  3.203
H14   -2.351  -0.148  -1.142
C15   -0.221  -2.188  -1.291
H16   -3.096  -0.333  -2.755
C17   0.274   2.207   3.692
C18   0.883   -1.404  -1.917
C19   0.598   1.554   2.379
H20   -0.494  -1.844  -0.296
H21   0.887   1.799   4.495
H22   -0.006  -3.258  -1.248
H23   0.442   3.282   3.647
H24   2.183   0.209   -2.014
C25   -2.177  -0.417  -2.181
O26   -2.709  -2.893  -1.589
H27   -1.392  0.190   -2.621
C28   0.974   1.690   -0.010

Bonds of each atom but hydrogen, with their lengths:
C1: C6 1.397, C10 1.473, C28 1.397
C3: C6 1.389, H13 1.082, C19 1.395
C6: C1 1.397, C3 1.389, H9 1.082
O7: S12 1.435
C10: C1 1.473, C18 1.340, H24 1.084
C11: H2 1.083, C19 1.393, C28 1.389
S12: O7 1.435, C15 1.785, C25 1.766, O26 1.433
C15: S12 1.785, C18 1.492, H20 1.088, H22 1.092
C17: H4 1.090, C19 1.502, H21 1.090, H23 1.089
C18: H5 1.083, C10 1.340, C15 1.492
C19: C3 1.395, C11 1.393, C17 1.502
C25: S12 1.766, H14 1.087, H16 1.087, H27 1.085
O26: S12 1.433
C28: C1 1.397, H8 1.083, C11 1.389

Double bonds: O7=S12, C10=C18, S12=O26
Aromatic bonds: C1:C6, C1:C28, C3:C6, C3:C19, C11:C19, C11:C28

SMILES: Cc1ccc(/C=C\CS(C)(=O)=O)cc1

Atoms in the order of the SMILES: C17, C19, C11, C28, C1, C10, C18, C15, S12, C25, O26, O7, C6, C3